# Calculated conformers of c1c[nH]c(NC[C@@]23CCCNCC[C@@H]2[C@H]2CCC[C@@H]2C3)c1 (isolated molecules, atoms numbered as in the SMILES, hydrogens last, ±0.4 kJ/mol)

{"conformer": "1", "shape": "N3-C4-N5-C6 -176°; C4-N5-C6-C7 163°; N5-C6-C7-C8 -89°; hydrogen bond N5-H···N11 1.94 Å", "delta_e_kj_per_mol": 0.00}
{"conformer": "2", "shape": "N3-C4-N5-C6 62°; C4-N5-C6-C7 64°; N5-C6-C7-C8 50°", "delta_e_kj_per_mol": 24.33}
{"conformer": "3", "shape": "N3-C4-N5-C6 -177°; C4-N5-C6-C7 175°; N5-C6-C7-C8 -67°", "delta_e_kj_per_mol": 26.89}
{"conformer": "4", "shape": "N3-C4-N5-C6 175°; C4-N5-C6-C7 -179°; N5-C6-C7-C8 46°", "delta_e_kj_per_mol": 29.48}
{"conformer": "5", "shape": "N3-C4-N5-C6 87°; C4-N5-C6-C7 -166°; N5-C6-C7-C8 -69°", "delta_e_kj_per_mol": 34.41}